# Proton affinities, calculated (gas phase, 298.15 K, ±0.02 eV)

## COc1ccc(CC(=O)C(O)Cl)cc1

ion formed                    atom  proton affinity (eV)
COc1ccc(CC(=[OH+])C(O)Cl)cc1  O     8.576
C[OH+]c1ccc(CC(=O)C(O)Cl)cc1  O     8.070

## O=C(O)C(O)(O)CC(F)F

ion formed                atom  proton affinity (eV)
OC(=[OH+])C(O)(O)CC(F)F   O     8.282
O=C(O)C(O)([OH2+])CC(F)F  O     8.044
O=C([OH2+])C(O)(O)CC(F)F  O     7.387